# Reaction enthalpies from bond strengths (computed, isolated molecules, 298.15 K, bond dissociation enthalpies in kcal/mol, ±0.5 kcal/mol)

CCCOC(=O)CNC(C)=O + hydrogen chloride, Cl -> CCCOC(=O)CCl + acetamide, CC(N)=O; broken C-N in CCCOC(=O)CNC(C)=O 92.6, Cl-H in hydrogen chloride, Cl 103.0; formed C-Cl in CCCOC(=O)CCl 76.5, N-H in acetamide, CC(N)=O 111.6; ΔH 195.6 - 188.1 = 7.5 kcal/mol

CC(O)C(O)C#N + ammonia, N -> CC(N)C(O)C#N + water, O; broken C-O in CC(O)C(O)C#N 98.7, N-H in ammonia, N 107.2; formed C-N in CC(N)C(O)C#N 91.0, O-H in water, O 118.6; ΔH 205.9 - 209.6 = -3.7 kcal/mol

CN(C)c1ccncc1Cc1ccccc1 + hydrogen bromide, Br -> BrCc1ccccc1 + CN(C)c1ccncc1; broken C-C in CN(C)c1ccncc1Cc1ccccc1 87.4, Br-H in hydrogen bromide, Br 87.2; formed C-Br in BrCc1ccccc1 58.5, C-H in CN(C)c1ccncc1 112.0; ΔH 174.6 - 170.5 = 4.1 kcal/mol